Heats of reaction (computed, gas phase, 298.15 K, ±1.5 to 3 kJ/mol):

reaction: type, ΔH (kJ/mol), ΔG (kJ/mol)
- COC(O)S + ClCl = OC(S)OCCl + Cl: chlorination of a saturated carbon, -127, -125
- COC(O)S = COC(=O)S + [H][H]: loss of hydrogen from the alcohol, -4, -39
- COC(O)S + ClCl = COC(O)(S)Cl + Cl: chlorination of a saturated carbon, -128, -125
- C[Si](C)(C)C(O)S + ClCl = C[Si](C)(C)C(O)(S)Cl + Cl: chlorination of a saturated carbon, -136, -132
- C[Si](C)(C)C(O)S = C[Si](C)(C)C(=O)S + [H][H]: loss of hydrogen from the alcohol, 48, 11
- C[Si](C)(C)C(O)S + ClCl = C[Si](C)(CCl)C(O)S + Cl: chlorination of a saturated carbon, -107, -105
- N#CC(O)S + C = CC#N + OCS: exchange of groups with methane, -15, -20
- N#CC(O)S + ClCl = N#CC(O)(S)Cl + Cl: chlorination of a saturated carbon, -107, -103
- N#CC(O)S + O = NC(=O)C(O)S: addition of water to the C≡N bond, -107, -58
- N#CC(O)S + C = C#N + CC(O)S: exchange of groups with methane, 1, 1
- NC(=O)C(O)S + C = CC(O)S + NC=O: exchange of groups with methane, 32, 21
- NC(=O)C(O)S + O = N + O=C(O)C(O)S: hydrolysis of the C(=O)-N bond, 18, 17
- NC(=O)C(O)S + C = CC(N)=O + OCS: exchange of groups with methane, 25, 10
- NC(=O)C(O)S + ClCl = NC(=O)C(O)(S)Cl + Cl: chlorination of a saturated carbon, -122, -119
- NC(O)S + ClCl = NC(O)(S)Cl + Cl: chlorination of a saturated carbon, -137, -134
- Nc1ccc(C(O)S)cc1 + C = Cc1ccc(N)cc1 + OCS: exchange of groups with methane, 23, 11
- Nc1ccc(C(O)S)cc1 + O[N+](=O)[O-] = Nc1ccc(C(O)S)cc1[N+](=O)[O-] + O: nitration of the aromatic ring with nitric acid, -135, -128
- Nc1ccc(C(O)S)cc1 = Nc1ccc(C(=O)S)cc1 + [H][H]: loss of hydrogen from the alcohol, 22, -13
- Nc1ccc(C(O)S)cc1 + ClCl = Nc1ccc(C(O)(S)Cl)cc1 + Cl: chlorination of a saturated carbon, -129, -125
- O=CC(O)S + NO = ON=CC(O)S + O: oxime formation, -46, -42
- O=CC(O)S + ClCl = O=CC(O)(S)Cl + Cl: chlorination of a saturated carbon, -121, -119
- O=CC(O)S + CN = CN=CC(O)S + O: imine formation with methylamine, -27, -21
- O=CC(O)S + [H][H] = OCC(O)S: hydrogenation of the C=O bond, -81, -44
- O=[N+]([O-])c1ccc(C(O)S)cc1 + 3 [H][H] = Nc1ccc(C(O)S)cc1 + 2 O: reduction of the nitro group with hydrogen, -457, -444
- O=[N+]([O-])c1ccc(C(O)S)cc1 + ClCl = O=[N+]([O-])c1ccc(C(O)(S)Cl)cc1 + Cl: chlorination of a saturated carbon, -123, -119
- O=[N+]([O-])c1ccc(C(O)S)cc1 = O=C(S)c1ccc([N+](=O)[O-])cc1 + [H][H]: loss of hydrogen from the alcohol, 38, 3
- O=[N+]([O-])c1ccc(C(O)S)cc1 + C = Cc1ccc([N+](=O)[O-])cc1 + OCS: exchange of groups with methane, 18, 6
- OC(F)S = O=C(F)S + [H][H]: loss of hydrogen from the alcohol, 25, -11
- OC(F)S + ClCl = OC(F)(S)Cl + Cl: chlorination of a saturated carbon, -115, -113
- OC(O)S + ClCl = OC(O)(S)Cl + Cl: chlorination of a saturated carbon, -121, -118
- OC(O)S = O=C(O)S + [H][H]: loss of hydrogen from the alcohol, -3, -37
- OC(S)Br + ClCl = OC(S)(Cl)Br + Cl: chlorination of a saturated carbon, -99, -96
- OC(S)Br + N = NC(O)S + Br: exchange of bromine for amino, -6, -3
- OC(S)Br = O=C(S)Br + [H][H]: loss of hydrogen from the alcohol, 32, -4
- OC(S)Br + Cl = OC(S)Cl + Br: exchange of bromine for chlorine, 6, 6
- OC(S)C(F)(F)F + C = CC(F)(F)F + OCS: exchange of groups with methane, -7, -13
- OC(S)C(F)(F)F + C = CC(O)S + FC(F)F: exchange of groups with methane, 10, 3
- OC(S)C(F)(F)F + ClCl = OC(S)(Cl)C(F)(F)F + Cl: chlorination of a saturated carbon, -113, -109
- OC(S)C(F)(F)F = O=C(S)C(F)(F)F + [H][H]: loss of hydrogen from the alcohol, 73, 36